Geometry of CC#CCC(=O)O[C@@H](C)CC#N, C9H11NO2, calculated (isolated molecules, Å, at the energy minimum):

Rotational constants (GHz): 1.087, 0.775, 0.537

23
C9H11NO2
C 1.179 -3.481 -0.169
C 1.598 -2.168 0.311
C 1.925 -1.071 0.686
C 2.189 0.302 1.113
C 0.887 1.071 1.149
O 0.362 1.505 2.141
O 0.369 1.180 -0.086
C -0.962 1.713 -0.174
C -1.170 2.098 -1.619
C -1.958 0.665 0.322
C -1.869 -0.585 -0.434
N -1.794 -1.572 -1.031
H 0.203 -3.401 -0.646
H 1.890 -3.870 -0.895
H 1.107 -4.189 0.654
H 2.868 0.792 0.414
H 2.623 0.336 2.110
H -1.035 2.578 0.484
H -1.077 1.224 -2.262
H -2.161 2.529 -1.751
H -0.427 2.833 -1.919
H -1.776 0.453 1.374
H -2.970 1.059 0.230